Conformers (calculated, isolated molecules, atoms numbered as in the SMILES, hydrogens last, machine-learned potential, ±0.004 eV)

CC[C@@H]1CCN(NC(C)=O)C1

conformer,shape,ΔE (eV)
1,C1-C2-C3-C4 -179°; C5-N6-N7-C8 68°; N6-N7-C8-C9 179°,0.000
2,C1-C2-C3-C4 -64°; C5-N6-N7-C8 67°; N6-N7-C8-C9 179°,0.004

CC[C@@H]1CCN(SC)C1

conformer,shape,ΔE (eV)
1,C1-C2-C3-C4 -64°; C5-N6-S7-C8 -68°,0.000
2,C1-C2-C3-C4 -177°; C5-N6-S7-C8 70°,0.024
3,C1-C2-C3-C4 179°; C5-N6-S7-C8 117°,0.031
4,C1-C2-C3-C4 -70°; C5-N6-S7-C8 69°,0.032
5,C1-C2-C3-C4 -65°; C5-N6-S7-C8 116°,0.037

CCN1CC[C@@H](C#N)C1

conformer,shape,ΔE (eV)
1,C1-C2-N3-C4 67°,0.000
2,C1-C2-N3-C4 175°,0.002
3,C1-C2-N3-C4 -175°,0.025
4,C1-C2-N3-C4 -66°,0.026
5,C1-C2-N3-C4 -62°,0.078

CCN1CC[C@@H](C(=O)O)C1

conformer,shape,ΔE (eV)
1,C1-C2-N3-C4 -66°; C5-C6-C7-O8 -110°; C6-C7-O9-H21 3°; hydrogen bond O9-H···N3 1.85 Å,0.000
2,C1-C2-N3-C4 175°; C5-C6-C7-O8 10°; C6-C7-O9-H21 -178°,0.053
3,C1-C2-N3-C4 66°; C5-C6-C7-O8 9°; C6-C7-O9-H21 -178°,0.053
4,C1-C2-N3-C4 67°; C5-C6-C7-O8 97°; C6-C7-O9-H21 177°,0.074
5,C1-C2-N3-C4 177°; C5-C6-C7-O8 99°; C6-C7-O9-H21 178°,0.075